Electron affinities of radicals (computed, isolated molecules, 298.15 K, ±2 kJ/mol)

radical	anion	electron affinity (kJ/mol)
N#C[CH]c1ccno1	N#C[CH-]c1ccno1	236
[O]Cc1ccc2nc(C=O)[nH]c2c1	O=Cc1nc2ccc(C[O-])cc2[nH]1	241
O=CC1=Nc2ccc(CO)cc2[N]1	O=Cc1nc2ccc(CO)cc2[n-]1	363
C[C]1CC(C(=O)O)CCC1=O	C[C-]1CC(C(=O)O)CCC1=O	165
CC1C[C](C(=O)O)CCC1=O	CC1C[C-](C(=O)O)CCC1=O	190
CC1CC(C([O])=O)CCC1=O	CC1CC(C(=O)[O-])CCC1=O	355
CC1CC(C(=O)O)C[CH]C1=O	CC1CC(C(=O)O)C[CH-]C1=O	181
[O]C(CCl)CBr	[O-]C(CCl)CBr	277
[O]Cc1ccc(Br)o1	[O-]Cc1ccc(Br)o1	229
[CH2]C(=O)C(C)CCN(C)C	[CH2-]C(=O)C(C)CCN(C)C	182
C[C](CCN(C)C)C(C)=O	CC(=O)[C-](C)CCN(C)C	138
CC(C)N1CCC([O])CC1=O	CC(C)N1CCC([O-])CC1=O	232
CC(C)N1CCC(O)[CH]C1=O	CC(C)N1CCC(O)[CH-]C1=O	187
[C]#COc1ccccc1	[C-]#COc1ccccc1	286
C[N]S(=O)(=O)CNC(C)=O	C[N-]S(=O)(=O)CNC(C)=O	314
CNS(=O)(=O)[CH]NC(C)=O	CNS(=O)(=O)[CH-]NC(C)=O	206
CNS(=O)(=O)C[N]C(C)=O	CNS(=O)(=O)C[N-]C(C)=O	349
[CH2]C(=O)NCS(=O)(=O)NC	[CH2-]C(=O)NCS(=O)(=O)NC	225
N#C[CH][SiH2]c1ccc(F)cc1	N#C[CH-][SiH2]c1ccc(F)cc1	241